**Bonds broken and formed, calculated (isolated molecules, 298.15 K, bond dissociation enthalpies in kJ/mol, ±2 kJ/mol)**

CCC=Cc1ccncc1 + chloromethane (CCl) -> methane (C) + CC(Cl)C=Cc1ccncc1: ΔH -26.9 kJ/mol
  broken: H-C in CCC=Cc1ccncc1 338.7, C-Cl in chloromethane (CCl) 349.7
  formed: H-C in methane (C) 438.0, C-Cl in CC(Cl)C=Cc1ccncc1 277.3

CN(C)C=CC(F)F + water (O) -> methanol (CO) + CNC=CC(F)F: ΔH 41.6 kJ/mol
  broken: C-N in CN(C)C=CC(F)F 301.8, O-H in water (O) 496.4
  formed: C-O in methanol (CO) 384.1, N-H in CNC=CC(F)F 372.5

CN(C)C=CC=O + hydrogen ([H][H]) -> dimethylamine (CNC) + acrolein (C=CC=O): ΔH 2.0 kJ/mol
  broken: N-C in CN(C)C=CC=O 427.5, H-H in hydrogen ([H][H]) 435.4
  formed: N-H in dimethylamine (CNC) 392.6, C-H in acrolein (C=CC=O) 468.3

CN(C)C=CC=[N+]=[N-] + hydrogen ([H][H]) -> diazomethane (C=[N+]=[N-]) + C=CN(C)C: ΔH -21.7 kJ/mol
  broken: C-C in CN(C)C=CC=[N+]=[N-] 425.5, H-H in hydrogen ([H][H]) 435.4
  formed: C-H in diazomethane (C=[N+]=[N-]) 411.5, C-H in C=CN(C)C 471.1

CN(C)C=CCC#N + hydrogen chloride (Cl) -> CN(C=CCC#N)CCl + hydrogen ([H][H]): ΔH 47.2 kJ/mol
  broken: C-H in CN(C)C=CCC#N 382.4, Cl-H in hydrogen chloride (Cl) 431.1
  formed: C-Cl in CN(C=CCC#N)CCl 330.9, H-H in hydrogen ([H][H]) 435.4